## Electron affinities of radicals (calculated, isolated molecules, 298.15 K, machine-learned potential, ±0.5 kcal/mol)

radical: anion, electron affinity (kcal/mol)
- N#C[CH]SCCl: N#C[CH-]SCCl, 51.3
- [C]#CC1COC(CO)C1: [C-]#CC1COC(CO)C1, 74.0
- C#CC1COC(C[O])C1: C#CC1COC(C[O-])C1, 51.9
- [C]#CCCC[N+](C)(C)[O-]: [C-]#CCCC[N+](C)(C)[O-], 74.3
- [O]C(O)COC(F)(F)F: [O-]C(O)COC(F)(F)F, 69.7
- [CH2]S(=O)(=O)CC=NO: [CH2-]S(=O)(=O)CC=NO, 56.6
- CS(=O)(=O)[CH]C=NO: CS(=O)(=O)[CH-]C=NO, 58.6
- CS(=O)(=O)CC=N[O]: CS(=O)(=O)CC=N[O-], 55.4
- CC(C)(C)C[CH]C=O: CC(C)(C)C[CH-]C=O, 42.4
- [O]B(O)C1CCCCC1: [O-]B(O)C1CCCCC1, 70.0
- [CH2]S(=O)CCCC#N: [CH2-]S(=O)CCCC#N, 49.7
- CS(=O)[CH]CCC#N: CS(=O)[CH-]CCC#N, 47.6
- CS(=O)CC[CH]C#N: CS(=O)CC[CH-]C#N, 40.5